## Electron affinities of radicals, computed (isolated molecules, 298.15 K, ±0.02 eV)

radical: anion | electron affinity (eV)
COC1C[CH]C(=O)C(SC)C1: COC1C[CH-]C(=O)C(SC)C1 | 1.927
COC1CCC(=O)[C](SC)C1: COC1CCC(=O)[C-](SC)C1 | 1.836
COC1C[CH]C(=O)C([N+](=O)[O-])C1: COC1C[CH-]C(=O)C([N+](=O)[O-])C1 | 2.371